Deprotonation enthalpies (computed, gas phase, 298.15 K, machine-learned potential, ±0.5 kcal/mol)

NC(=O)c1coc(Cc2ccccc2)n1

{"ion_formed": "[NH-]C(=O)c1coc(Cc2ccccc2)n1", "atom": "N", "deprotonation_enthalpy_kcal_per_mol": 359.4}

OB(O)CCC(S)Br

{"ion_formed": "[O-]B(O)CCC(S)Br", "atom": "O", "deprotonation_enthalpy_kcal_per_mol": 346.9}